**Isomers, computed (gas phase, 298.15 K)**

**C7H6F2S (±0.02 eV)**

isomer	ΔH relative to the lowest isomer listed (eV)
FC(F)c1ccccc1S	0.000
FC(F)c1cccc(S)c1	0.011
C=Cc1ccsc1C(F)F	0.782

**C14H16N2O2S (±0.013 eV)**

isomer	ΔH relative to the lowest isomer listed (eV)
C[C@](/C=N/O)(c1cccs1)c1cnccc1CCO	0.000
C[C@](/C=N\O)(c1cccs1)c1cnccc1CCO	0.088

**C9H8FNS (±0.02 eV)**

isomer	ΔH relative to the lowest isomer listed (eV)
CSc1c[nH]c2cc(F)ccc12	0.000
CSc1cc2cccc(F)c2[nH]1	0.056
CSc1cccc2cc(F)[nH]c12	0.074
CSc1ccc2c(F)c[nH]c2c1	0.301
FCc1ccc(-c2cccs2)[nH]1	0.386

**C13H16O3 (±0.03 eV)**

isomer	ΔH relative to the lowest isomer listed (eV)
COC/C=C/C(=O)OCCc1ccccc1	0.000
C=C[C@H](OC(=O)Cc1ccco1)C1CCC1	0.935

**C13H19N7O4 (±0.015 eV)**

isomer	ΔH relative to the lowest isomer listed (eV)
C#CN1CCC[C@H]([C@@H](NC)n2ncnn2)C[C@H]1C(=O)OC[N+](=O)[O-]	0.000
C#CN1CCC[C@H]([C@H](NC)n2ncnn2)C[C@@H]1C(=O)OC[N+](=O)[O-]	0.027
C#CN1CCC[C@H]([C@@H](NC)n2ncnn2)C[C@@H]1C(=O)OC[N+](=O)[O-]	0.086
C#CN1CCC[C@H]([C@H](NC)n2ncnn2)C[C@H]1C(=O)OC[N+](=O)[O-]	0.100

**C9H10O (±0.02 eV)**

isomer	ΔH relative to the lowest isomer listed (eV)
C/C=C/C=C/c1ccco1	0.000
CC#C/C=C\C=C\C(C)=O	0.973
C#CC/C=C/C=C/C(C)=O	1.284
CC#C/C=C/C=C/C=C/O	1.500
C#C/C=C/C=C/C=C/CO	1.852
CC#C/C=C\C=C\[C@H]1CO1	2.294

**C7H10O2S (±0.009 eV)**

isomer	ΔH relative to the lowest isomer listed (eV)
CC#CC/C=C/S(C)(=O)=O	0.000
CC#CC/C=C\S(C)(=O)=O	0.143

**C11H15NOS (±0.01 eV)**

isomer	ΔH relative to the lowest isomer listed (eV)
CC(C)(C)[C@H]1NC(=O)[C@@H]1c1cccs1	0.000
CC(C)(C)[C@H]1NC(=O)[C@H]1c1cccs1	0.135